## Reaction enthalpies from bond strengths (calculated, gas phase, 298.15 K, bond dissociation enthalpies in kJ/mol, ±3 kJ/mol)

C=CC=C(C(=O)Cc1ccccc1)C1CO1 + CCl → CC1CO1 + C=CC=C(Cl)C(=O)Cc1ccccc1
Broken: C-C in C=CC=C(C(=O)Cc1ccccc1)C1CO1 445.1, C-Cl in CCl 349.7
Formed: C-C in CC1CO1 404.7, C-Cl in C=CC=C(Cl)C(=O)Cc1ccccc1 394.4
ΔH = 794.8 - 799.1 = -4.3 kJ/mol